Enthalpies of isomers, calculated (gas phase, 298.15 K)

**C17H18N4O (±0.3 kcal/mol)**

isomer: enthalpy above the lowest of these (kcal/mol)
N#Cc1cccc(C(=O)[C@H]2CCC[C@H]3CN[C@@H](C#CN)[C@H]32)n1: 3.0
N#Cc1cccc(C(=O)[C@H]2CCC[C@@H]3CN[C@H](C#CN)[C@@H]32)n1: 0.5
N#Cc1cccc(C(=O)[C@H]2CCC[C@H]3CN[C@H](C#CN)[C@H]32)n1: 0.0
N#Cc1cccc(C(=O)[C@H]2CCC[C@H]3CN[C@H](C#CN)[C@@H]32)n1: 0.0

**C7H11FO (±0.19 kcal/mol)**

OC/C=C(/CF)C1CC1: 0.1
OC/C=C(\CF)C1CC1: 0.0

**C14H17N (±0.7 kcal/mol)**

CCc1cccc2ccc(N(C)C)cc12: 8.3
CC(C)c1cccc2ccc(CN)cc12: 0.0